Relaxed molecules, calculated positions (Å). Atoms in the order of the SMILES, hydrogens last

O[C@@H]([SiH3])[C@@H](O)Cc1ccccc1

Bonds of each atom but hydrogen, with their lengths:
O1: C2 1.427, H13 0.962
C2: O1 1.427, Si3 1.889, C4 1.517, H14 1.099
Si3: C2 1.889, H15 1.473, H16 1.478, H17 1.476
C4: C2 1.517, O5 1.427, C6 1.526, H18 1.096
O5: C4 1.427, H19 0.961
C6: C4 1.526, C7 1.504, H20 1.093, H21 1.091
C7: C6 1.504, C8 1.396, C12 1.397
C8: C7 1.396, C9 1.392, H22 1.081
C9: C8 1.392, C10 1.390, H23 1.081
C10: C9 1.390, C11 1.391, H24 1.080
C11: C10 1.391, C12 1.389, H25 1.081
C12: C7 1.397, C11 1.389, H26 1.083

Aromatic bonds: C7:C8, C7:C12, C8:C9, C9:C10, C10:C11, C11:C12

C2 [C@@H]: H14, Si3, C4 clockwise seen from O1
C4 [C@@H]: H18, O5, C6 clockwise seen from C2

{"atoms": ["O", "C", "Si", "C", "O", "C", "C", "C", "C", "C", "C", "C", "H", "H", "H", "H", "H", "H", "H", "H", "H", "H", "H", "H", "H", "H"],
 "positions": [[-0.721, -1.841, -3.097], [0.135, -1.803, -1.956], [1.888, -1.69, -2.65], [-0.263, -0.655, -1.047], [-1.644, -0.875, -0.761], [0.559, -0.596, 0.237], [0.077, 0.499, 1.148], [-0.856, 0.236, 2.152], [-1.342, 1.262, 2.957], [-0.9, 2.566, 2.769], [0.03, 2.839, 1.771], [0.513, 1.814, 0.967], [-1.614, -1.714, -2.762], [0.028, -2.73, -1.375], [2.056, -2.715, -3.694], [2.88, -1.919, -1.579], [2.104, -0.344, -3.217], [-0.155, 0.287, -1.596], [-1.966, -0.137, -0.237], [1.608, -0.426, -0.018], [0.491, -1.562, 0.739], [-1.197, -0.779, 2.303], [-2.061, 1.04, 3.733], [-1.273, 3.362, 3.396], [0.383, 3.85, 1.623], [1.239, 2.032, 0.194]]}

N#Cc1ccc([C@@H]2C=C(C3CC3)C2)cc1

Bonds of each atom but hydrogen, with their lengths:
N1: C2 1.158
C2: N1 1.158, C3 1.434
C3: C2 1.434, C4 1.394, C15 1.398
C4: C3 1.394, C5 1.389, H16 1.080
C5: C4 1.389, C6 1.394, H17 1.083
C6: C5 1.394, C7 1.499, C14 1.397
C7: C6 1.499, C8 1.517, C13 1.573, H18 1.091
C8: C7 1.517, C9 1.344, H19 1.083
C9: C8 1.344, C10 1.466, C13 1.515
C10: C9 1.466, C11 1.502, C12 1.514, H20 1.081
C11: C10 1.502, C12 1.500, H21 1.079, H22 1.079
C12: C10 1.514, C11 1.500, H23 1.078, H24 1.079
C13: C7 1.573, C9 1.515, H25 1.091, H26 1.091
C14: C6 1.397, C15 1.385, H27 1.082
C15: C3 1.398, C14 1.385, H28 1.080

Double bond: C8=C9
Triple bond: N1#C2
Aromatic bonds: C3:C4, C3:C15, C4:C5, C5:C6, C6:C14, C14:C15

{"atoms": ["N", "C", "C", "C", "C", "C", "C", "C", "C", "C", "C", "C", "C", "C", "C", "H", "H", "H", "H", "H", "H", "H", "H", "H", "H", "H", "H", "H"],
 "positions": [[3.144, -2.253, 5.31], [2.743, -1.889, 4.286], [2.247, -1.437, 3.019], [3.02, -1.598, 1.87], [2.529, -1.159, 0.647], [1.275, -0.559, 0.548], [0.737, -0.126, -0.783], [-0.099, 1.138, -0.841], [-1.204, 0.518, -1.289], [-2.535, 0.95, -1.726], [-2.851, 2.417, -1.799], [-2.668, 1.639, -3.068], [-0.567, -0.856, -1.274], [0.516, -0.398, 1.71], [0.989, -0.833, 2.937], [3.993, -2.062, 1.94], [3.131, -1.284, -0.244], [1.532, -0.165, -1.529], [0.144, 2.168, -0.613], [-3.348, 0.288, -1.461], [-3.849, 2.728, -1.533], [-2.067, 3.102, -1.516], [-1.757, 1.795, -3.623], [-3.542, 1.416, -3.661], [-0.977, -1.553, -0.542], [-0.48, -1.355, -2.24], [-0.455, 0.076, 1.645], [0.398, -0.708, 3.832]]}

OCC1CCC1

Bonds of each atom but hydrogen, with their lengths:
O1: C2 1.421, H7 0.959
C2: O1 1.421, C3 1.507, H8 1.089, H9 1.096
C3: C2 1.507, C4 1.545, C6 1.547, H10 1.091
C4: C3 1.545, C5 1.544, H11 1.091, H12 1.087
C5: C4 1.544, C6 1.546, H13 1.088, H14 1.086
C6: C3 1.547, C5 1.546, H15 1.092, H16 1.088

{"atoms": ["O", "C", "C", "C", "C", "C", "H", "H", "H", "H", "H", "H", "H", "H", "H", "H"],
 "positions": [[0.911, -2.152, 1.271], [-0.166, -1.231, 1.163], [0.24, 0.054, 0.488], [-0.862, 1.086, 0.16], [-0.134, 1.373, -1.171], [0.579, 0.01, -1.021], [1.238, -2.324, 0.386], [-0.499, -1.043, 2.183], [-1.002, -1.681, 0.616], [1.054, 0.521, 1.044], [-1.816, 0.585, -0.013], [-1.013, 1.909, 0.854], [0.569, 2.197, -1.064], [-0.74, 1.534, -2.058], [0.015, -0.781, -1.519], [1.624, -0.055, -1.316]]}

CC(=O)Nc1ccc(C)cc1

Bonds of each atom but hydrogen, with their lengths:
C1: C2 1.512, H12 1.091, H13 1.085, H14 1.088
C2: C1 1.512, O3 1.215, N4 1.369
O3: C2 1.215
N4: C2 1.369, C5 1.406, H15 1.004
C5: N4 1.406, C6 1.397, C11 1.394
C6: C5 1.397, C7 1.387, H16 1.082
C7: C6 1.387, C8 1.394, H17 1.082
C8: C7 1.394, C9 1.503, C10 1.393
C9: C8 1.503, H18 1.087, H19 1.087, H20 1.091
C10: C8 1.393, C11 1.391, H21 1.082
C11: C5 1.394, C10 1.391, H22 1.076

Double bond: C2=O3
Aromatic bonds: C5:C6, C5:C11, C6:C7, C7:C8, C8:C10, C10:C11

{"atoms": ["C", "C", "O", "N", "C", "C", "C", "C", "C", "C", "C", "H", "H", "H", "H", "H", "H", "H", "H", "H", "H", "H"],
 "positions": [[-0.2, 0.006, 4.162], [0.426, 0.17, 2.796], [1.609, 0.406, 2.65], [-0.455, -0.003, 1.762], [-0.201, 0.004, 0.379], [-1.281, -0.263, -0.466], [-1.111, -0.282, -1.842], [0.135, -0.033, -2.416], [0.314, -0.024, -3.908], [1.201, 0.231, -1.559], [1.053, 0.254, -0.176], [-0.185, -1.05, 4.434], [0.397, 0.554, 4.883], [-1.23, 0.356, 4.194], [-1.406, -0.194, 2.022], [-2.256, -0.464, -0.042], [-1.961, -0.496, -2.477], [-0.387, -0.701, -4.39], [1.322, -0.325, -4.182], [0.144, 0.974, -4.315], [2.18, 0.422, -1.978], [1.891, 0.458, 0.468]]}

[N-]=[N+]=CCCC[N+](=O)[O-]

Bonds of each atom but hydrogen, with their lengths:
N1: N2 1.141
N2: N1 1.141, C3 1.297
C3: N2 1.297, C4 1.499, H10 1.076
C4: C3 1.499, C5 1.532, H11 1.091, H12 1.090
C5: C4 1.532, C6 1.518, H13 1.091, H14 1.091
C6: C5 1.518, N7 1.492, H15 1.085, H16 1.085
N7: C6 1.492, O8 1.221, O9 1.223
O8: N7 1.221
O9: N7 1.223

Double bonds: N1=N2, N2=C3, N7=O8

{"atoms": ["N", "N", "C", "C", "C", "C", "N", "O", "O", "H", "H", "H", "H", "H", "H", "H"],
 "positions": [[2.704, 0.724, -2.551], [2.204, 0.401, -1.577], [1.626, 0.071, -0.464], [0.567, 0.962, 0.112], [-0.861, 0.591, -0.301], [-1.227, -0.844, 0.034], [-1.043, -1.068, 1.498], [-1.865, -0.562, 2.246], [-0.057, -1.698, 1.855], [1.94, -0.862, -0.029], [0.651, 0.931, 1.199], [0.757, 1.995, -0.181], [-0.974, 0.707, -1.38], [-1.573, 1.263, 0.181], [-2.272, -1.05, -0.175], [-0.579, -1.558, -0.464]]}

C=C(/C=C/c1ccc(Cl)cc1)OC

Bonds of each atom but hydrogen, with their lengths:
C1: C2 1.345, H14 1.076, H15 1.078
C2: C1 1.345, C3 1.458, O12 1.356
C3: C2 1.458, C4 1.343, H16 1.081
C4: C3 1.343, C5 1.462, H17 1.082
C5: C4 1.462, C6 1.401, C11 1.398
C6: C5 1.401, C7 1.386, H18 1.081
C7: C6 1.386, C8 1.391, H19 1.079
C8: C7 1.391, Cl9 1.731, C10 1.386
Cl9: C8 1.731
C10: C8 1.386, C11 1.388, H20 1.080
C11: C5 1.398, C10 1.388, H21 1.082
O12: C2 1.356, C13 1.413
C13: O12 1.413, H22 1.085, H23 1.092, H24 1.090

Double bonds: C1=C2, C3=C4
Aromatic bonds: C5:C6, C5:C11, C6:C7, C7:C8, C8:C10, C10:C11

C3=C4 E: C2 and C5 on opposite sides

{"atoms": ["C", "C", "C", "C", "C", "C", "C", "C", "Cl", "C", "C", "O", "C", "H", "H", "H", "H", "H", "H", "H", "H", "H", "H", "H"],
 "positions": [[1.021, -1.815, 2.858], [1.197, -0.967, 1.829], [0.12, -0.665, 0.894], [0.242, 0.185, -0.138], [-0.805, 0.528, -1.099], [-2.083, -0.045, -1.083], [-3.044, 0.318, -2.013], [-2.733, 1.268, -2.981], [-3.931, 1.721, -4.145], [-1.476, 1.851, -3.027], [-0.525, 1.477, -2.087], [2.348, -0.308, 1.546], [3.433, -0.542, 2.421], [1.794, -2.057, 3.567], [0.055, -2.278, 2.982], [-0.81, -1.181, 1.09], [1.196, 0.675, -0.281], [-2.337, -0.788, -0.34], [-4.027, -0.127, -1.995], [-1.25, 2.585, -3.786], [0.458, 1.929, -2.119], [4.254, 0.066, 2.055], [3.181, -0.244, 3.441], [3.722, -1.593, 2.413]]}